Calculated bond lengths and angles (isolated molecules, atoms numbered as in the SMILES, hydrogens last)

CN/C(=N/O)[C@H]1CCOC1

bond	length (Å)
C1-N2	1.448
N2-C3	1.373
C3=N4	1.288
N4-O5	1.425
C3-C6	1.508
C6-C7	1.537
C7-C8	1.532
C8-O9	1.437
O9-C10	1.428
C10-C6	1.518

angle	value (degrees)
C1-N2-C3	118.9
N2-C3-N4	118.2
N2-C3-C6	118.2
N4-C3-C6	123.7
C3-N4-O5	110.0
C3-C6-C7	110.8
C3-C6-C10	113.5
C7-C6-C10	99.9
C6-C7-C8	102.7
C7-C8-O9	106.8
C8-O9-C10	108.3
O9-C10-C6	104.8

CN/C(=N\O)[C@H]1CCOC1

bond	length (Å)
C1-N2	1.450
N2-C3	1.369
C3=N4	1.288
N4-O5	1.425
C3-C6	1.502
C6-C7	1.540
C7-C8	1.522
C8-O9	1.421
O9-C10	1.414
C10-C6	1.554

angle	value (degrees)
C1-N2-C3	122.5
N2-C3-N4	123.2
N2-C3-C6	118.1
N4-C3-C6	118.4
C3-N4-O5	109.2
C3-C6-C7	114.9
C3-C6-C10	110.4
C7-C6-C10	102.9
C6-C7-C8	102.9
C7-C8-O9	104.5
C8-O9-C10	105.0
O9-C10-C6	106.3

Nc1cccc(/C=C\C=O)c1

bond	length (Å)
N1-C2	1.393
C2:C3	1.397
C3:C4	1.388
C4:C5	1.388
C5:C6	1.398
C6-C7	1.470
C7=C8	1.345
C8-C9	1.469
C9=O10	1.214
C6:C11	1.395
C11:C2	1.395

angle	value (degrees)
N1-C2-C3	120.5
N1-C2-C11	120.4
C3-C2-C11	119.0
C2-C3-C4	120.2
C3-C4-C5	120.7
C4-C5-C6	119.7
C5-C6-C7	118.8
C5-C6-C11	119.4
C7-C6-C11	121.8
C6-C7-C8	127.4
C7-C8-C9	125.2
C8-C9-O10	122.6
C6-C11-C2	121.0

CP(C)[C@H]1C[C@H](OC(F)(F)F)[C@H]1S(N)(=O)=O

bond	length (Å)
C1-P2	1.830
P2-C3	1.836
P2-C4	1.847
C4-C5	1.553
C5-C6	1.533
C6-O7	1.431
O7-C8	1.344
C8-F9	1.336
C8-F10	1.321
C8-F11	1.334
C6-C12	1.545
C12-S13	1.770
S13-N14	1.643
S13=O15	1.430
S13=O16	1.427
C12-C4	1.557

angle	value (degrees)
C1-P2-C3	99.9
C1-P2-C4	100.5
C3-P2-C4	96.5
P2-C4-C5	116.2
P2-C4-C12	122.4
C5-C4-C12	88.6
C4-C5-C6	90.2
C5-C6-O7	108.8
C5-C6-C12	89.8
O7-C6-C12	112.7
C6-O7-C8	115.6
O7-C8-F9	112.4
O7-C8-F10	108.0
O7-C8-F11	112.6

CP(C)[C@H]1C[C@@H](OC(F)(F)F)[C@@H]1S(N)(=O)=O

bond	length (Å)
C1-P2	1.833
P2-C3	1.837
P2-C4	1.840
C4-C5	1.555
C5-C6	1.528
C6-O7	1.427
O7-C8	1.338
C8-F9	1.342
C8-F10	1.318
C8-F11	1.337
C6-C12	1.530
C12-S13	1.765
S13-N14	1.636
S13=O15	1.430
S13=O16	1.429
C12-C4	1.553

angle	value (degrees)
C1-P2-C3	99.7
C1-P2-C4	100.3
C3-P2-C4	97.6
P2-C4-C5	116.2
P2-C4-C12	117.8
C5-C4-C12	87.2
C4-C5-C6	88.0
C5-C6-O7	116.5
C5-C6-C12	89.0
O7-C6-C12	115.6
C6-O7-C8	115.5
O7-C8-F9	112.6
O7-C8-F10	108.5
O7-C8-F11	112.5

CC(C)(CC(F)(F)F)c1[nH]ncc1S

bond	length (Å)
C1-C2	1.535
C2-C3	1.530
C2-C4	1.539
C4-C5	1.507
C5-F6	1.338
C5-F7	1.340
C5-F8	1.343
C2-C9	1.509
C9:N10	1.350
N10:N11	1.347
N11:C12	1.324
C12:C13	1.411
C13-S14	1.756
C13:C9	1.390

angle	value (degrees)
C1-C2-C3	108.2
C1-C2-C4	106.8
C1-C2-C9	108.5
C3-C2-C4	111.5
C3-C2-C9	110.8
C4-C2-C9	110.8
C2-C4-C5	117.2
C4-C5-F6	113.1
C4-C5-F7	110.3
C4-C5-F8	112.5
F6-C5-F7	107.1
F6-C5-F8	106.8
F7-C5-F8	106.6
C2-C9-N10	122.5